Bonds broken and formed, calculated (gas phase, 298.15 K, bond dissociation enthalpies in kJ/mol, from a machine-learned potential, ±2 kJ/mol)

O=CC=COCC(=O)O + hydrogen fluoride, F → O=CF + C=COCC(=O)O: ΔH 14.2 kJ/mol
  broken: C-C in O=CC=COCC(=O)O 420.9, F-H in hydrogen fluoride, F 570.3
  formed: C-F in O=CF 504.0, C-H in C=COCC(=O)O 473.0

CC(=O)C=CC(C)(C)C + chloromethane, CCl → methane, C + CC(=O)C=CC(C)(C)CCl: ΔH -16.6 kJ/mol
  broken: H-C in CC(=O)C=CC(C)(C)C 428.0, C-Cl in chloromethane, CCl 349.7
  formed: H-C in methane, C 438.0, C-Cl in CC(=O)C=CC(C)(C)CCl 356.3